## Reaction thermochemistry, computed (gas phase, 298.15 K, from a machine-learned potential, ±0.03 eV)

reaction: type; reaction enthalpy (eV); ΔG (eV); log10 K
- NCc1ccc(S)o1 + chlorine, ClCl ⇌ NCc1oc(S)cc1Cl + hydrogen chloride, Cl: chlorination of the aromatic ring; -1.148; -1.132; 19.1
- Nc1ccc(Br)o1 + chlorine, ClCl ⇌ Nc1oc(Br)cc1Cl + hydrogen chloride, Cl: chlorination of the aromatic ring; -1.157; -1.138; 19.2